Relaxed molecules: calculated positions (Å); atoms in the order of the SMILES, hydrogens last

{"atoms": ["C", "C", "C", "C", "C", "C", "C", "C", "C", "Br", "H", "H", "H", "H", "H", "H", "H", "H", "H"],
 "positions": [[-2.62, -3.31, 2.17], [-1.73, -2.67, 1.21], [-0.99, -2.13, 0.41], [-0.13, -1.52, -0.54], [0.26, -0.23, -0.48], [1.14, 0.36, -1.46], [1.57, 1.63, -1.48], [1.24, 2.65, -0.51], [1.72, 3.9, -0.6], [1.3, 5.24, 0.64], [-2.29, -3.09, 3.19], [-3.63, -2.94, 2.05], [-2.62, -4.39, 2.03], [0.24, -2.15, -1.35], [-0.12, 0.38, 0.33], [1.47, -0.3, -2.25], [2.24, 1.94, -2.28], [0.58, 2.41, 0.32], [2.38, 4.23, -1.39]]}

Bonds of each atom but hydrogen, with their lengths:
C1: C2 1.46, H11 1.09, H12 1.08, H13 1.09
C2: C1 1.46, C3 1.22
C3: C2 1.22, C4 1.42
C4: C3 1.42, C5 1.35, H14 1.09
C5: C4 1.35, C6 1.44, H15 1.08
C6: C5 1.44, C7 1.34, H16 1.08
C7: C6 1.34, C8 1.45, H17 1.09
C8: C7 1.45, C9 1.34, H18 1.09
C9: C8 1.34, Br10 1.87, H19 1.08
Br10: C9 1.87

Double bonds: C4=C5, C6=C7, C8=C9
Triple bond: C2#C3

SMILES: CC#C/C=C/C=C\C=C\Br

{"atoms": ["C", "O", "C", "C", "O", "O", "C", "N", "O", "O", "H", "H", "H", "H", "H", "H", "H", "H", "H"],
 "positions": [[0.2, -0.29, 2.48], [0.43, -0.97, 1.24], [0.13, -0.29, 0.1], [0.63, -1.12, -1.08], [0.05, -0.78, -2.31], [0.56, 1.0, 0.19], [0.44, 1.82, -0.97], [-1.46, -0.26, 0.01], [-2.04, 0.7, 0.47], [-2.0, -1.25, -0.47], [0.47, -1.01, 3.24], [0.82, 0.6, 2.55], [-0.85, -0.02, 2.58], [1.7, -0.93, -1.14], [0.48, -2.17, -0.82], [-0.83, -1.16, -2.32], [1.09, 1.46, -1.77], [-0.59, 1.85, -1.32], [0.76, 2.81, -0.65]]}

Bonds of each atom but hydrogen, with their lengths:
C1: O2 1.43, H11 1.08, H12 1.09, H13 1.09
O2: C1 1.43, C3 1.36
C3: O2 1.36, C4 1.53, O6 1.36, N8 1.59
C4: C3 1.53, O5 1.40, H14 1.09, H15 1.09
O5: C4 1.40, H16 0.96
O6: C3 1.36, C7 1.43
C7: O6 1.43, H17 1.09, H18 1.09, H19 1.09
N8: C3 1.59, O9 1.21, O10 1.23
O9: N8 1.21
O10: N8 1.23

Double bond: N8=O9

SMILES: COC(CO)(OC)[N+](=O)[O-]

{"atoms": ["C", "C", "C", "C", "O", "C", "S", "C", "O", "H", "H", "H", "H", "H", "H", "H", "H", "H", "H", "H", "H"],
 "positions": [[2.63, 0.28, 1.18], [1.34, 1.03, 1.51], [0.42, 1.12, 0.32], [-0.8, 0.57, 0.27], [-1.33, -0.1, 1.33], [-1.68, 0.68, -0.93], [-2.25, -0.93, -1.54], [-0.65, -1.7, -1.77], [-2.87, -1.59, -0.34], [3.3, 0.27, 2.03], [2.41, -0.75, 0.9], [3.15, 0.75, 0.34], [1.58, 2.04, 1.84], [0.82, 0.54, 2.32], [0.76, 1.66, -0.55], [-2.01, -0.71, 1.0], [-1.18, 1.19, -1.75], [-2.61, 1.2, -0.7], [-0.12, -1.17, -2.56], [-0.83, -2.73, -2.07], [-0.09, -1.66, -0.83]]}

Bonds of each atom but hydrogen, with their lengths:
C1: C2 1.53, H10 1.08, H11 1.09, H12 1.09
C2: C1 1.53, C3 1.51, H13 1.09, H14 1.08
C3: C2 1.51, C4 1.34, H15 1.08
C4: C3 1.34, O5 1.36, C6 1.49
O5: C4 1.36, H16 0.97
C6: C4 1.49, S7 1.81, H17 1.09, H18 1.09
S7: C6 1.81, C8 1.79, O9 1.50
C8: S7 1.79, H19 1.09, H20 1.09, H21 1.09
O9: S7 1.50

Double bonds: C3=C4, S7=O9

SMILES: CC/C=C(\O)C[S@@](C)=O

{"atoms": ["C", "C", "C", "C", "C", "Si", "C", "C", "C", "O", "C", "C", "H", "H", "H", "H", "H", "H", "H", "H", "H", "H", "H", "H", "H", "H"],
 "positions": [[3.59, -1.64, -0.62], [2.23, -1.01, -0.73], [1.09, -1.8, -0.95], [-0.16, -1.22, -1.09], [-0.33, 0.17, -1.01], [-2.03, 0.93, -1.07], [-2.87, 0.71, 0.59], [-2.1, 1.37, 1.71], [-1.02, 0.67, 2.39], [-2.29, 0.84, 3.03], [0.81, 0.95, -0.79], [2.06, 0.37, -0.66], [3.53, -2.62, -0.16], [4.25, -1.02, -0.01], [4.04, -1.75, -1.6], [1.2, -2.87, -1.02], [-1.02, -1.86, -1.26], [-2.85, 0.29, -2.11], [-1.89, 2.37, -1.38], [-2.95, -0.36, 0.8], [-3.89, 1.11, 0.56], [-2.06, 2.45, 1.68], [-0.2, 1.24, 2.83], [-0.78, -0.35, 2.1], [0.71, 2.03, -0.73], [2.93, 1.0, -0.48]]}

Bonds of each atom but hydrogen, with their lengths:
C1: C2 1.50, H13 1.08, H14 1.09, H15 1.08
C2: C1 1.50, C3 1.40, C12 1.39
C3: C2 1.40, C4 1.39, H16 1.08
C4: C3 1.39, C5 1.40, H17 1.09
C5: C4 1.40, Si6 1.86, C11 1.40
Si6: C5 1.86, C7 1.87, H18 1.47, H19 1.48
C7: Si6 1.87, C8 1.51, H20 1.09, H21 1.10
C8: C7 1.51, C9 1.46, O10 1.44, H22 1.08
C9: C8 1.46, O10 1.43, H23 1.09, H24 1.09
O10: C8 1.44, C9 1.43
C11: C5 1.40, C12 1.38, H25 1.09
C12: C2 1.39, C11 1.38, H26 1.09

Aromatic bonds: C2:C3, C2:C12, C3:C4, C4:C5, C5:C11, C11:C12

SMILES: Cc1ccc([SiH2]C[C@@H]2CO2)cc1